Enthalpies of isomers of C6H5ClO, calculated (gas phase, 298.15 K, from a machine-learned potential, ±1.5 kJ/mol)

| isomer | enthalpy above the lowest of these (kJ/mol) |
| --- | --- |
| C#C[C@H](C=O)/C=C/Cl | 280.1 |
| C=Cc1cocc1Cl | 144.8 |
| C=Cc1ccc(Cl)o1 | 127.8 |
| Cl/C=C/c1ccco1 | 119.4 |
| O=C1C=CC=C[C@H]1Cl | 100.9 |
| Oc1ccc(Cl)cc1 | 8.1 |
| Oc1cccc(Cl)c1 | 6.2 |
| Oc1ccccc1Cl | 0.0 |